Computed conformers of CC(C)(C)C[C@H](CCl)c1nnnn1C(F)(F)F (gas phase, atoms numbered as in the SMILES, hydrogens last, ±0.4 kJ/mol)

conformer	shape	relative energy (kJ/mol)
1	C1-C2-C5-C6 61°; C2-C5-C6-C7 -163°; C5-C6-C7-Cl8 69°; C5-C6-C9-N10 45°; N12-N13-C14-F15 5°	0.0
2	C1-C2-C5-C6 174°; C2-C5-C6-C7 -96°; C5-C6-C7-Cl8 174°; C5-C6-C9-N10 65°; N12-N13-C14-F15 -118°	4.8
3	C1-C2-C5-C6 57°; C2-C5-C6-C7 -104°; C5-C6-C7-Cl8 175°; C5-C6-C9-N10 50°; N12-N13-C14-F15 -47°	6.6
4	C1-C2-C5-C6 -177°; C2-C5-C6-C7 -153°; C5-C6-C7-Cl8 -59°; C5-C6-C9-N10 34°; N12-N13-C14-F15 -108°	6.9
5	C1-C2-C5-C6 -75°; C2-C5-C6-C7 -176°; C5-C6-C7-Cl8 177°; C5-C6-C9-N10 -108°; N12-N13-C14-F15 149°	9.2